A distorted molecule: calculated positions (nm), relaxed positions (nm), forces (kJ/mol/nm, ±9) and work on the way back, half of force times distance (kJ/mol); atoms in the order of the SMILES, hydrogens last

CCC[C@@H](C#N)C=O

17
positions, relaxed positions, forces, work
C 0.0548 0.1844 -0.1452 0.0548 0.1844 -0.1452 -1432 1667 -694 0.0
C -0.0176 0.0920 -0.0483 -0.0176 0.0920 -0.0483 -69 74 -40 0.0
C 0.0738 -0.0195 0.0005 0.0738 -0.0195 0.0005 36 13 3 0.0
C 0.0061 -0.1163 0.0977 0.0061 -0.1163 0.0977 9 19 15 0.0
C -0.0514 -0.0488 0.2143 -0.0514 -0.0488 0.2143 4 -10 -5 0.0
N -0.0993 0.0041 0.3053 -0.0993 0.0041 0.3053 -1 4 -2 0.0
C -0.1007 -0.2031 0.0315 -0.1007 -0.2031 0.0315 -37 -18 9 0.0
O -0.1056 -0.2208 -0.0873 -0.1056 -0.2208 -0.0873 7 -1 -5 0.0
H 0.1410 0.2309 -0.0976 0.1410 0.2309 -0.0976 -52 72 -27 0.0
H -0.0176 0.2716 -0.1838 -0.0109 0.2638 -0.1803 1566 -1859 818 13.9
H 0.0901 0.1293 -0.2323 0.0901 0.1293 -0.2323 -51 49 -54 0.0
H -0.0540 0.1494 0.0372 -0.0540 0.1494 0.0372 6 -12 -5 0.0
H -0.1049 0.0485 -0.0972 -0.1049 0.0485 -0.0972 8 1 7 0.0
H 0.1090 -0.0782 -0.0843 0.1090 -0.0782 -0.0843 -1 -1 -2 0.0
H 0.1614 0.0233 0.0496 0.1614 0.0233 0.0496 -11 -10 -4 0.0
H 0.0801 -0.1874 0.1363 0.0801 -0.1874 0.1363 2 3 -4 0.0
H -0.1719 -0.2517 0.1003 -0.1719 -0.2517 0.1003 15 12 -13 0.0

Sum of the work: 13.9 kJ/mol. Energy above the relaxed shape: 15.5 kJ/mol